# Geometry (computed, isolated molecules, Å, at the energy minimum)

## Clc1ccc2cccnc2c1, C9H6ClN

17
Clc1ccc2cccnc2c1 C9H6ClN
H 0.9656 -0.8882 2.4743
C 0.5593 1.1691 2.0332
H -0.9372 0.5085 -2.5285
C 0.1149 2.1146 1.0825
N 0.3171 -1.9590 0.2149
H -0.6052 2.3996 -0.9005
C 0.6264 -0.1665 1.7469
C -0.2089 0.3141 -0.5017
C 0.2394 -0.6206 0.4635
H 0.0780 3.1590 1.3528
C -0.0464 -2.3723 -0.9775
C -0.2615 1.6876 -0.1621
Cl 1.0246 1.7408 3.5981
H -0.7908 -1.9447 -2.9630
H 0.0231 -3.4386 -1.1544
C -0.5092 -1.5240 -2.0092
C -0.5889 -0.1795 -1.7694

Rotational constants (GHz): 2.762, 0.598, 0.492

## Fc1ccc2ccc(-c3ccccc3)cc2n1, C15H10FN

27
Fc1ccc2ccc(-c3ccccc3)cc2n1 C15H10FN
C 3.1497 -3.3225 0.4993
C -1.6356 3.8928 0.6689
H 2.8364 -3.8386 -1.5611
C 1.1430 -1.4076 0.1024
F -1.5012 5.0830 1.2599
H -2.8722 -0.0204 -1.7668
C 0.0855 -0.3961 -0.1103
C -2.9371 2.5007 -0.7346
N -0.7022 3.0332 0.8807
C -2.0202 0.2237 -1.1456
H 1.0814 -2.1500 -1.9129
H 3.2292 -2.5819 2.5127
H 1.0108 1.1262 1.0928
H -3.5047 4.5152 -0.2254
C 0.1657 0.8482 0.4789
C -1.0303 -0.6991 -0.9321
C -1.9484 1.5029 -0.5499
C 2.7624 -2.4881 1.5425
C 1.7679 -1.5381 1.3456
H 1.4571 -0.9067 2.1669
H -1.1056 -1.6819 -1.3759
C 2.5355 -3.2005 -0.7422
H 3.9230 -4.0616 0.6525
C -0.8411 1.8130 0.2738
C -2.7907 3.7132 -0.1250
H -3.7971 2.2933 -1.3571
C 1.5390 -2.2523 -0.9380

Rotational constants (GHz): 1.401, 0.224, 0.197